Enthalpies of homolysis, computed (gas phase, 298.15 K, some bonds left out, ±0.4 kcal/mol)

**CNCC=O**

| bond | radicals formed | enthalpy of homolysis (kcal/mol) |
| --- | --- | --- |
| C-H | CN[CH]C=O + [H] | 73.2 |
| C-N | C[NH] + [CH2]C=O | 75.4 |
| C-C | [CH2]NC + [CH]=O | 75.5 |
| C-N | [CH3] + [NH]CC=O | 81.6 |
| C-H | CNC[C]=O + [H] | 88.2 |
| C-H | [CH2]NCC=O + [H] | 92.2 |
| N-H | C[N]CC=O + [H] | 95.1 |

**CNCN**

| bond | radicals formed | enthalpy of homolysis (kcal/mol) |
| --- | --- | --- |
| C-N | C[NH] + [CH2]N | 78.0 |
| C-N | [CH2]NC + [NH2] | 80.6 |
| C-N | [CH3] + [NH]CN | 80.7 |
| C-H | CN[CH]N + [H] | 91.0 |
| C-H | [CH2]NCN + [H] | 92.6 |
| N-H | C[N]CN + [H] | 93.6 |
| N-H | CNC[NH] + [H] | 99.7 |

**CNCNC(C)=O**

| bond | radicals formed | enthalpy of homolysis (kcal/mol) |
| --- | --- | --- |
| C-N | C[NH] + [CH2]NC(C)=O | 78.6 |
| C-N | [CH3] + CC(=O)NC[NH] | 82.1 |
| C-C | CNCN[C]=O + [CH3] | 87.5 |
| C-H | CN[CH]NC(C)=O + [H] | 90.0 |
| C-N | [CH2]NC + CC([NH])=O | 90.2 |
| N-H | C[N]CNC(C)=O + [H] | 94.9 |
| C-N | CNC[NH] + C[C]=O | 95.8 |
| C-H | [CH2]C(=O)NCNC + [H] | 98.5 |
| N-H | CNC[N]C(C)=O + [H] | 106.8 |

**CNCOC**

| bond | radicals formed | enthalpy of homolysis (kcal/mol) |
| --- | --- | --- |
| C-O | [CH2]NC + C[O] | 82.4 |
| C-O | CNC[O] + [CH3] | 83.0 |
| C-N | [CH3] + COC[NH] | 83.1 |
| C-N | C[NH] + [CH2]OC | 83.9 |
| C-H | [CH2]NCOC + [H] | 94.1 |
| C-H | CN[CH]OC + [H] | 94.1 |
| C-H | [CH2]OCNC + [H] | 95.8 |
| N-H | C[N]COC + [H] | 96.2 |

**CNCOC(C)=O**

| bond | radicals formed | enthalpy of homolysis (kcal/mol) |
| --- | --- | --- |
| C-N | [CH3] + CC(=O)OC[NH] | 85.9 |
| C-O | [CH2]NC + CC([O])=O | 87.1 |
| C-N | C[NH] + [CH2]OC(C)=O | 88.2 |
| C-C | CNCO[C]=O + [CH3] | 92.7 |
| C-H | [CH2]NCOC(C)=O + [H] | 93.5 |
| C-H | CN[CH]OC(C)=O + [H] | 97.8 |
| C-H | [CH2]C(=O)OCNC + [H] | 98.4 |
| N-H | C[N]COC(C)=O + [H] | 98.8 |
| C-O | CNC[O] + C[C]=O | 100.6 |

**CNCc1ccccc1**

| bond | radicals formed | enthalpy of homolysis (kcal/mol) |
| --- | --- | --- |
| C-N | C[NH] + [CH2]c1ccccc1 | 70.3 |
| C-H | CN[CH]c1ccccc1 + [H] | 80.4 |
| C-N | [CH3] + [NH]Cc1ccccc1 | 82.0 |
| C-H | [CH2]NCc1ccccc1 + [H] | 92.6 |
| N-H | C[N]Cc1ccccc1 + [H] | 94.6 |
| C-C | [CH2]NC + [c]1ccccc1 | 94.8 |
| C-H | CNCc1c[c]ccc1 + [H] | 112.3 |
| C-H | CNCc1[c]cccc1 + [H] | 112.5 |
| C-H | CNCc1cc[c]cc1 + [H] | 112.8 |